# Isomers, calculated (isolated molecules, 298.15 K, from a machine-learned potential, ±1.3 kJ/mol)

## C13H18O5S2

isomer: enthalpy above the lowest of these (kJ/mol)
CS(=O)(=O)[C@H]1CCC[C@@H]([C@@H](Oc2ccsc2)C(=O)O)C1: 0
CS(=O)(=O)[C@H]1CCC[C@@H]([C@H](Oc2ccsc2)C(=O)O)C1: 0
CS(=O)(=O)[C@H]1CCC[C@H]([C@@H](Oc2ccsc2)C(=O)O)C1: 6
CS(=O)(=O)[C@H]1CCC[C@H]([C@H](Oc2ccsc2)C(=O)O)C1: 21

## C7H13BO3S

C[S@](=O)[C@@H]1CCC=C[C@H]1B(O)O: 0
C[S@](=O)[C@H]1CCC=C[C@H]1B(O)O: 3
C[S@](=O)[C@@H]1CCC=C[C@@H]1B(O)O: 7
C[S@](=O)[C@H]1CCC=C[C@@H]1B(O)O: 18

## C13H22N2O6S

CCO[C@]1(C(=O)S(N)(=O)=O)C[C@H](C)[C@@H]2CC[C@]2(NO)[C@H]1C=O: 0
CCO[C@]1(C(=O)S(N)(=O)=O)C[C@H](C)[C@@H]2CC[C@]2(NO)[C@@H]1C=O: 4
CCO[C@]1(C(=O)S(N)(=O)=O)C[C@H](C)[C@H]2CC[C@]2(NO)[C@H]1C=O: 23
CCO[C@]1(C(=O)S(N)(=O)=O)C[C@H](C)[C@H]2CC[C@]2(NO)[C@@H]1C=O: 52